A distorted molecule, calculated positions (Å), relaxed positions (Å), forces (eV/Å, ±0.009) and work on the way back, half of force times distance (eV). Atoms in the order of the SMILES, hydrogens last

# CS[C@@H]1C=C[C@@H]([S@](C)=O)C=C1

23
positions, relaxed positions, forces, work
C 0.871 1.681 2.655 0.851 1.525 2.653 -3.245 -5.382 -8.050 0.460
S 1.654 2.573 1.215 1.583 2.422 1.276 -1.762 -2.073 -0.136 0.215
C 0.989 1.372 -0.251 1.016 1.379 -0.124 1.242 0.560 0.772 0.068
C -0.502 1.272 -0.208 -0.476 1.376 -0.203 5.077 10.979 -2.075 0.632
C -1.223 0.332 0.057 -1.216 0.282 -0.013 -4.086 -9.420 0.730 0.196
C -0.714 -1.137 0.141 -0.619 -1.062 0.215 3.348 1.557 4.760 0.394
S -1.281 -2.289 -1.025 -1.308 -2.290 -0.988 -5.697 0.986 -1.633 0.046
C -0.887 -1.346 -2.592 -0.793 -1.471 -2.498 4.905 -1.260 2.297 0.417
O -3.022 -2.105 -0.977 -2.783 -2.157 -0.912 5.205 -0.663 -0.026 0.638
C 0.943 -1.119 0.230 0.870 -1.087 0.172 -5.272 7.197 -2.417 0.378
C 1.581 0.017 -0.114 1.605 0.012 -0.016 4.717 0.212 1.440 0.127
H 1.071 2.194 3.389 1.126 2.071 3.552 3.322 4.413 7.986 0.471
H -0.223 1.656 2.766 -0.234 1.499 2.566 -0.252 0.747 -1.225 0.065
H 1.002 0.575 2.586 1.245 0.514 2.712 1.147 0.966 0.557 0.145
H 1.561 1.986 -1.019 1.439 1.905 -0.982 -1.522 -0.971 0.315 0.138
H -1.008 2.316 -0.312 -0.953 2.333 -0.371 0.861 -1.840 -0.001 0.008
H -2.252 0.438 -0.094 -2.297 0.328 -0.056 -1.522 -0.077 0.453 0.047
H -0.826 -1.586 1.271 -0.991 -1.492 1.152 -0.762 0.793 -2.783 0.266
H -1.163 -2.013 -3.371 -1.153 -2.093 -3.314 -0.037 -0.394 -0.724 -0.005
H -1.394 -0.428 -2.593 -1.246 -0.484 -2.542 -0.579 1.167 0.081 -0.073
H 0.468 -1.194 -2.503 0.294 -1.406 -2.522 -4.274 -0.355 -0.582 0.415
H 1.291 -1.996 0.270 1.355 -2.050 0.286 3.246 -6.442 0.688 0.283
H 2.900 0.111 -0.020 2.685 -0.053 -0.039 -4.058 -0.701 -0.427 0.498

Sum of the work: 5.828 eV. Energy above the relaxed shape: 6.250 eV